Calculated effects of one substituent (isolated molecules, 298.15 K, machine-learned potential, ±2 kJ/mol)

Bond dissociation enthalpy:

substituent: molecule; product; bond dissociation enthalpy (kJ/mol)
vinyl: C=CCOC(=O)CC(N)=O; C=C[CH]OC(=O)CC(N)=O + [H]; 351.0
ethynyl: C#CCOC(=O)CC(N)=O; C#C[CH]OC(=O)CC(N)=O + [H]; 368.6
silyl: NC(=O)CC(=O)OC[SiH3]; NC(=O)CC(=O)O[CH][SiH3] + [H]; 393.8
carboxy: NC(=O)CC(=O)OCC(=O)O; NC(=O)CC(=O)O[CH]C(=O)O + [H]; 395.1
methylthio: CSCOC(=O)CC(N)=O; CS[CH]OC(=O)CC(N)=O + [H]; 397.9
ethyl: CCCOC(=O)CC(N)=O; CC[CH]OC(=O)CC(N)=O + [H]; 413.0
isopropyl: CC(C)COC(=O)CC(N)=O; CC(C)[CH]OC(=O)CC(N)=O + [H]; 413.5
nitro: NC(=O)CC(=O)OC[N+](=O)[O-]; NC(=O)CC(=O)O[CH][N+](=O)[O-] + [H]; 417.9
H: COC(=O)CC(N)=O; [CH2]OC(=O)CC(N)=O + [H]; 418.5
acetoxy: CC(=O)OCOC(=O)CC(N)=O; CC(=O)O[CH]OC(=O)CC(N)=O + [H]; 422.5
hydroxymethyl: NC(=O)CC(=O)OCCO; NC(=O)CC(=O)O[CH]CO + [H]; 422.5
fluoro: NC(=O)CC(=O)OCF; NC(=O)CC(=O)O[CH]F + [H]; 427.4

2-thienyl: O=C(Cc1cccs1)C(=O)CC(F)(F)F; O=[C]C(=O)Cc1cccs1 + [CH2]C(F)(F)F; 346.1
cyano: N#CCC(=O)C(=O)CC(F)(F)F; N#CCC(=O)[C]=O + [CH2]C(F)(F)F; 346.3
2-furyl: O=C(Cc1ccco1)C(=O)CC(F)(F)F; O=[C]C(=O)Cc1ccco1 + [CH2]C(F)(F)F; 346.6
H: CC(=O)C(=O)CC(F)(F)F; CC(=O)[C]=O + [CH2]C(F)(F)F; 347.4
4-pyridyl: O=C(Cc1ccncc1)C(=O)CC(F)(F)F; O=[C]C(=O)Cc1ccncc1 + [CH2]C(F)(F)F; 347.6
2-oxopropyl: CC(=O)CCC(=O)C(=O)CC(F)(F)F; CC(=O)CCC(=O)[C]=O + [CH2]C(F)(F)F; 352.5

Hydrolysis of the C(=O)-O bond with O:

substituent: molecule; product; reaction enthalpy (kJ/mol)
methoxy: COCOC(=O)CON=O; COCO + O=NOCC(=O)O; 3.7
carboxy: O=NOCC(=O)OCC(=O)O; O=C(O)CO + O=NOCC(=O)O; 6.2
carbamoyl: NC(=O)COC(=O)CON=O; NC(=O)CO + O=NOCC(=O)O; 7.0
aminomethyl: NCCOC(=O)CON=O; NCCO + O=NOCC(=O)O; 12.7
ethynyl: C#CCOC(=O)CON=O; C#CCO + O=NOCC(=O)O; 13.3
H: COC(=O)CON=O; CO + O=NOCC(=O)O; 21.9
ethyl: CCCOC(=O)CON=O; CCCO + O=NOCC(=O)O; 22.2